Vibrations of CC(=O)[C@H]1CCN(C(C)=O)C1, C8H13NO2, computed (isolated molecules, harmonic)

Vibrational wavenumbers, cm⁻¹: 27, 56, 97, 98, 123, 161, 185, 217, 248, 298, 366, 387, 522, 534, 581, 597, 640, 701, 782, 818, 878, 930, 950, 976, 995, 1002, 1037, 1059, 1079, 1109, 1118, 1196, 1213, 1224, 1230, 1252, 1304, 1336, 1360, 1379, 1387, 1390, 1407, 1462, 1474, 1484, 1486, 1487, 1494, 1525, 1533, 1723, 1770, 3039, 3045, 3050, 3052, 3065, 3077, 3098, 3106, 3119, 3119, 3138, 3166, 3174
Zero-point energy: 537.9 kJ/mol
Entropy at 298.15 K (vibrations below 60 cm^-1 counted as 60): 447.7 J/(mol K)
Rotational constants (GHz): 1.856, 0.757, 0.679